**Computed acidities of O=CNC(=S)NCCO (gas phase, 298.15 K, machine-learned potential, ±0.02 eV)**

ion formed: atom; deprotonation enthalpy (eV)
O=CNC(=S)[N-]CCO: N; 14.319
O=C[N-]C(=S)NCCO: N; 14.477